**Conformers (calculated, gas phase, atoms numbered as in the SMILES, hydrogens last, from a machine-learned potential, ±0.1 kcal/mol)**

C=C[C@]1(OCNO)SCC[C@@]1(O)Nc1nc(S)c(NO)s1

conformer: shape, ΔE (kcal/mol)
1: C1-C2-C3-O4 148°; C2-C3-O4-C5 -65°; C3-O4-C5-N6 -170°; O4-C5-N6-O7 63°; C5-N6-O7-H28 124°, 0.00
2: C1-C2-C3-O4 152°; C2-C3-O4-C5 -64°; C3-O4-C5-N6 147°; O4-C5-N6-O7 -62°; C5-N6-O7-H28 -127°, 0.24
3: C1-C2-C3-O4 -18°; C2-C3-O4-C5 -72°; C3-O4-C5-N6 166°; O4-C5-N6-O7 -63°; C5-N6-O7-H28 -127°, 1.10
4: C1-C2-C3-O4 -13°; C2-C3-O4-C5 -73°; C3-O4-C5-N6 149°; O4-C5-N6-O7 80°; C5-N6-O7-H28 -117°, 3.38
5: C1-C2-C3-O4 111°; C2-C3-O4-C5 32°; C3-O4-C5-N6 82°; O4-C5-N6-O7 -176°; C5-N6-O7-H28 -123°; hydrogen bond N6-H···O12 2.10 Å; hydrogen bond O12-H···N15 1.99 Å; hydrogen bond N13-H···O4 2.06 Å, 4.36

C=C[C@@]1(OCc2nnns2)OC[C@H](CC(=O)c2ccsn2)CO1

1: C1-C2-C3-O4 113°; C2-C3-O4-C5 -66°; C3-O4-C5-C6 177°; O4-C5-C6-N7 177°; C12-C13-C14-C15 71°; C2 on C3 equatorial; O4 on C3 axial; C14 on C13 equatorial, 0.00
2: C1-C2-C3-O4 109°; C2-C3-O4-C5 -74°; C3-O4-C5-C6 -174°; O4-C5-C6-N7 167°; C12-C13-C14-C15 -77°, 0.26
3: C1-C2-C3-O4 96°; C2-C3-O4-C5 59°; C3-O4-C5-C6 159°; O4-C5-C6-N7 175°; C12-C13-C14-C15 69°; C2 on C3 equatorial; O4 on C3 axial; C14 on C13 equatorial, 1.13
4: C1-C2-C3-O4 -109°; C2-C3-O4-C5 69°; C3-O4-C5-C6 127°; O4-C5-C6-N7 -167°; C12-C13-C14-C15 -67°, 1.24
5: C1-C2-C3-O4 -106°; C2-C3-O4-C5 -59°; C3-O4-C5-C6 98°; O4-C5-C6-N7 -155°; C12-C13-C14-C15 -56°; C2 on C3 equatorial; O4 on C3 axial; C14 on C13 equatorial, 2.62

C=C[C@]1(Oc2ccsc2C(C)(C)C)CCCN[C@@H](C#N)C1

1: C1-C2-C3-O4 -13°; C2-C3-O4-C5 -83°; C3-O4-C5-C6 42°; S8-C9-C10-C11 -2°, 0.00
2: C1-C2-C3-O4 152°; C2-C3-O4-C5 -70°; C3-O4-C5-C6 27°; S8-C9-C10-C11 -122°, 1.82
3: C1-C2-C3-O4 -127°; C2-C3-O4-C5 -47°; C3-O4-C5-C6 -58°; S8-C9-C10-C11 5°, 2.18
4: C1-C2-C3-O4 -10°; C2-C3-O4-C5 -78°; C3-O4-C5-C6 30°; S8-C9-C10-C11 -123°, 2.73
5: C1-C2-C3-O4 -9°; C2-C3-O4-C5 -157°; C3-O4-C5-C6 -65°; S8-C9-C10-C11 -112°, 2.93

C=CC1(Oc2nnc(Sc3nnc(C(=O)O)s3)o2)CCCCCC1

1: C1-C2-C3-O4 -75°; C2-C3-O4-C5 -54°; C3-O4-C5-N6 -3°; N7-C8-S9-C10 1°; C8-S9-C10-N11 -179°; hydrogen bond O16-H···N12 2.12 Å, 0.00
2: C1-C2-C3-O4 -1°; C2-C3-O4-C5 -177°; C3-O4-C5-N6 5°; N7-C8-S9-C10 -103°; C8-S9-C10-N11 -3°; hydrogen bond O16-H···N12 2.14 Å, 0.84
3: C1-C2-C3-O4 44°; C2-C3-O4-C5 57°; C3-O4-C5-N6 8°; N7-C8-S9-C10 -111°; C8-S9-C10-N11 6°; hydrogen bond O16-H···N12 2.14 Å, 1.30
4: C1-C2-C3-O4 113°; C2-C3-O4-C5 -64°; C3-O4-C5-N6 -8°; N7-C8-S9-C10 -107°; C8-S9-C10-N11 1°, 2.35
5: C1-C2-C3-O4 -49°; C2-C3-O4-C5 -38°; C3-O4-C5-N6 141°; N7-C8-S9-C10 -100°; C8-S9-C10-N11 -167°; hydrogen bond O16-H···N12 2.14 Å, 2.43

C=C[C@]1(P(C)C)C[C@H]2[C@H](N)[C@@H](C(=O)OC)CC[C@@H]2[C@@H](OC)C1

1: C1-C2-C3-P4 98°; C2-C3-P4-C5 44°; C8-C9-N10-H36 170°; C9-C11-C12-O13 23°; C11-C12-O14-C15 -177°; C2 on C3 axial; P4 on C3 equatorial; C9 on C8 equatorial; C17 on C18 equatorial; O20 on C19 equatorial; C7 on C8 equatorial; N10 on C9 equatorial; C12 on C11 equatorial; C19 on C18 equatorial, 0.00
2: C1-C2-C3-P4 99°; C2-C3-P4-C5 42°; C8-C9-N10-H36 68°; C9-C11-C12-O13 59°; C11-C12-O14-C15 180°; C2 on C3 axial; P4 on C3 equatorial; C9 on C8 equatorial; C17 on C18 equatorial; O20 on C19 equatorial; C7 on C8 equatorial; N10 on C9 equatorial; C12 on C11 equatorial; C19 on C18 equatorial, 1.10
3: C1-C2-C3-P4 -100°; C2-C3-P4-C5 59°; C8-C9-N10-H36 64°; C9-C11-C12-O13 -126°; C11-C12-O14-C15 -179°; C2 on C3 axial; P4 on C3 equatorial; C9 on C8 equatorial; C17 on C18 equatorial; O20 on C19 equatorial; C7 on C8 equatorial; N10 on C9 equatorial; C12 on C11 equatorial; C19 on C18 equatorial, 1.40
4: C1-C2-C3-P4 -100°; C2-C3-P4-C5 -43°; C8-C9-N10-H36 172°; C9-C11-C12-O13 21°; C11-C12-O14-C15 -177°; C2 on C3 axial; P4 on C3 equatorial; C9 on C8 equatorial; C17 on C18 equatorial; O20 on C19 equatorial; C7 on C8 equatorial; N10 on C9 equatorial; C12 on C11 equatorial; C19 on C18 equatorial, 1.73

C=C[C@]1(P(C)C)S[C@](F)([C@](C)(C=O)Cc2ccncc2)[C@H]1NC

1: C1-C2-C3-P4 109°; C2-C3-P4-C5 35°; S7-C8-C10-C11 -52°; C8-C10-C12-O13 121°; C8-C10-C14-C15 -179°, 0.00
2: C1-C2-C3-P4 129°; C2-C3-P4-C5 -168°; S7-C8-C10-C11 -170°; C8-C10-C12-O13 -92°; C8-C10-C14-C15 -169°, 0.00
3: C1-C2-C3-P4 126°; C2-C3-P4-C5 -70°; S7-C8-C10-C11 -47°; C8-C10-C12-O13 105°; C8-C10-C14-C15 -59°, 0.46
4: C1-C2-C3-P4 -97°; C2-C3-P4-C5 -60°; S7-C8-C10-C11 -51°; C8-C10-C12-O13 121°; C8-C10-C14-C15 -177°, 0.57
5: C1-C2-C3-P4 -15°; C2-C3-P4-C5 -70°; S7-C8-C10-C11 69°; C8-C10-C12-O13 -88°; C8-C10-C14-C15 -77°, 0.61